## Bond dissociation enthalpy by substituent (calculated, gas phase, 298.15 K, ±0.6 kcal/mol)

substituent: molecule | product | bond dissociation enthalpy (kcal/mol)
formyl: NCc1cccc(NC(=O)CC=O)c1 | NCc1cccc(NC(=O)[CH]C=O)c1 + [H] | 89.4
acetoxy: CC(=O)OCC(=O)Nc1cccc(CN)c1 | CC(=O)O[CH]C(=O)Nc1cccc(CN)c1 + [H] | 92.5
chloro: NCc1cccc(NC(=O)CCl)c1 | NCc1cccc(NC(=O)[CH]Cl)c1 + [H] | 93.2
isopropyl: CC(C)CC(=O)Nc1cccc(CN)c1 | CC(C)[CH]C(=O)Nc1cccc(CN)c1 + [H] | 94.3
H: CC(=O)Nc1cccc(CN)c1 | [CH2]C(=O)Nc1cccc(CN)c1 + [H] | 97.9